Conformers (calculated, gas phase, atoms numbered as in the SMILES, hydrogens last, ±0.1 kcal/mol):

C=C/C=C/C=C\CF

conformer: shape | relative energy (kcal/mol)
1: C1-C2-C3-C4 180°; C3-C4-C5-C6 178°; C5-C6-C7-F8 130° | 0.00
2: C1-C2-C3-C4 179°; C3-C4-C5-C6 -36°; C5-C6-C7-F8 -143° | 2.22
3: C1-C2-C3-C4 179°; C3-C4-C5-C6 -38°; C5-C6-C7-F8 92° | 2.25
4: C1-C2-C3-C4 28°; C3-C4-C5-C6 -179°; C5-C6-C7-F8 -128° | 3.05
5: C1-C2-C3-C4 26°; C3-C4-C5-C6 -180°; C5-C6-C7-F8 -4° | 4.00

C=C/C=C\C=C\CF

1: C1-C2-C3-C4 -180°; C3-C4-C5-C6 180°; C5-C6-C7-F8 -1° | 0.00
2: C1-C2-C3-C4 -42°; C3-C4-C5-C6 175°; C5-C6-C7-F8 123° | 2.97
3: C1-C2-C3-C4 -174°; C3-C4-C5-C6 43°; C5-C6-C7-F8 2° | 3.22